Geometry, computed (isolated molecules, Å, at the energy minimum)

19
C8H9ClS
H -1.637 -0.336 2.365
H -0.461 -2.461 -0.859
C -2.681 1.425 1.926
Cl 3.355 1.474 -2.459
H 3.954 -0.321 -1.065
H 3.535 1.138 -0.149
H -2.470 0.467 -0.488
H 2.092 -2.105 -1.427
H -3.125 2.064 1.173
C -0.533 -0.404 -0.235
C -2.086 0.281 1.595
C 1.444 -1.339 -1.028
S 0.592 0.896 -0.135
H -2.453 -1.192 0.091
C 3.232 0.483 -0.960
C -1.961 -0.222 0.187
C 0.068 -1.530 -0.724
H -2.737 1.753 2.953
C 1.872 -0.069 -0.762

Structure: C=CCc1ccc(CCl)s1

19
C3H7N3O5S
H 0.886 -1.183 0.879
N 0.855 2.008 0.166
H 1.620 -1.523 -2.653
S -1.101 0.603 1.453
O -0.594 -0.696 -1.862
N 1.396 -1.765 -1.704
N -1.163 -0.862 0.765
H -0.937 1.466 -0.775
C 0.035 -1.524 0.292
H -1.069 2.762 0.487
O -2.448 0.954 1.747
H 2.155 -2.006 -1.094
O 1.529 1.042 -0.168
C 0.252 -1.261 -1.193
O 1.287 3.105 0.462
H -1.943 -0.926 0.122
C -0.618 1.818 0.203
H -0.073 -2.598 0.446
O -0.067 0.587 2.429

Structure: NC(=O)CNS(=O)(=O)C[N+](=O)[O-]

24
C7H14N2O
H 0.950 -2.946 -0.133
C -0.490 -1.640 -0.843
H -3.568 1.190 -0.708
H 2.288 0.775 2.487
H -0.793 0.262 -0.154
C 1.287 1.029 2.106
C -2.777 1.253 -1.455
O -2.604 -0.900 -2.491
H 1.681 0.140 -1.080
H 0.383 -1.316 2.021
H -2.035 1.971 -1.109
C -2.186 -0.119 -1.658
H -0.831 -2.303 -1.623
N -1.160 -0.424 -0.804
H -3.213 1.589 -2.390
C 0.500 -1.972 -0.006
H 1.882 1.736 -0.340
N 0.974 0.308 0.883
C 1.927 0.663 -0.159
C 1.001 -1.134 1.137
H 2.022 -1.451 1.400
H 1.254 2.100 1.917
H 0.555 0.787 2.874
H 2.956 0.401 0.127

Structure: CC(=O)N/C=C\CN(C)C

21
C11H8N2
C -0.762 -0.391 1.957
H 1.210 0.178 -3.380
H 0.099 2.234 -0.752
C 0.686 -0.328 -1.499
C -0.994 3.268 1.397
C -0.175 -0.835 0.746
C 0.116 0.117 -0.268
H -0.089 -2.915 1.320
H -1.486 1.265 3.096
H 0.335 1.347 -2.600
C -0.725 1.879 1.168
C -0.158 1.481 -0.022
C 0.708 -2.595 -0.639
H -0.988 -1.123 2.720
C 0.132 -2.200 0.540
C -1.040 0.931 2.171
H 0.950 -3.636 -0.801
N 1.000 0.600 -2.491
H 1.417 -2.004 -2.589
N -1.216 4.390 1.586
C 0.979 -1.665 -1.660

Structure: N#Cc1ccc2cccc(N)c2c1

40
C16H24
H 2.569 -1.255 -2.234
C 0.016 -0.966 -3.058
C -2.330 -2.482 2.666
C 0.789 2.287 -1.020
H 0.783 -0.439 3.667
H 2.694 0.145 -1.177
C -0.212 -2.335 3.790
H -3.209 -3.047 2.389
C -2.203 -1.158 2.259
H 0.604 -1.626 -3.699
H -0.466 -1.581 -2.299
H 1.570 -1.160 -0.788
C 0.038 1.058 -1.587
C -0.911 1.009 2.126
H 0.829 3.109 1.020
H -0.774 3.029 0.285
C -0.043 1.097 0.874
H 0.565 -2.786 4.393
C 1.995 -0.575 -1.604
H 0.709 3.156 -1.671
C -0.090 -1.012 3.380
C -0.635 0.401 -0.354
H 0.807 1.402 -4.173
H -2.984 -0.701 1.666
H -1.712 0.588 -0.377
H -0.463 1.613 2.918
C 0.189 2.516 0.365
H 0.932 0.649 1.095
C -1.082 -0.406 2.608
H 1.852 2.063 -0.912
H -1.432 -4.103 3.753
C -1.334 -3.076 3.432
H 2.138 0.241 -4.214
C 0.908 0.108 -2.435
H -1.890 1.443 1.904
C 1.564 0.903 -3.564
H 2.242 1.663 -3.177
H -0.509 -0.680 -0.318
H -0.765 -0.510 -3.670
H -0.748 1.418 -2.257

Structure: CC(C)(C)[C@@H]1CC[C@@H](Cc2ccccc2)C1